## Heats of reaction, calculated (gas phase, 298.15 K, machine-learned potential, ±2 kJ/mol)

{"reaction": "CS(=O)(=O)CC(F)=S + chlorine, ClCl -> O=S(=O)(CCl)CC(F)=S + hydrogen chloride, Cl", "type": "chlorination of a saturated carbon", "delta_h_kj_per_mol": -94.6, "gibbs_energy_of_reaction_kj_per_mol": -91.3}
{"reaction": "CS(=O)(=O)CC(F)=S + methane, C -> CCS(C)(=O)=O + FC=S", "type": "exchange of groups with methane", "delta_h_kj_per_mol": 16.6, "gibbs_energy_of_reaction_kj_per_mol": 7.4}
{"reaction": "CS(=O)(=O)CC(F)=S + chlorine, ClCl -> CS(=O)(=O)C(Cl)C(F)=S + hydrogen chloride, Cl", "type": "chlorination of a saturated carbon", "delta_h_kj_per_mol": -92.4, "gibbs_energy_of_reaction_kj_per_mol": -90.0}
{"reaction": "CS(=O)(=O)CC(F)=S + methane, C -> CC(F)=S + dimethyl sulfone, CS(C)(=O)=O", "type": "exchange of groups with methane", "delta_h_kj_per_mol": -11.7, "gibbs_energy_of_reaction_kj_per_mol": -19.7}